Calculated acidities of NCCn1nnc2c1N(C=NO)C(C(F)(F)F)C2 (gas phase, 298.15 K, ±0.7 kcal/mol)

| ion formed | atom | deprotonation enthalpy (kcal/mol) |
| --- | --- | --- |
| NCCn1nnc2c1N(C=N[O-])C(C(F)(F)F)C2 | O | 344.8 |
| [NH-]CCn1nnc2c1N(C=NO)C(C(F)(F)F)C2 | N | 369.5 |